**Bond dissociation enthalpies (calculated, gas phase, 298.15 K, ±1.8 kJ/mol)**

**C=C(C)CN**

bond: radicals formed | bond dissociation enthalpy (kJ/mol)
C-N: [CH2]C(=C)C + amino radical, [NH2] | 304.1
C-H: C=C(C)[CH]N + hydrogen atom, [H] | 333.8
C-H: [CH2]C(=C)CN + hydrogen atom, [H] | 374.0
C-C: C=[C]C + [CH2]N | 382.5
C-C: C=[C]CN + methyl radical, [CH3] | 415.8
N-H: C=C(C)C[NH] + hydrogen atom, [H] | 420.1
C-H: [CH]=C(C)CN + hydrogen atom, [H] | 468.2

**C=CC1CCCCC1S**

C-S: C=CC1[CH]CCCC1 + sulfanyl radical, [SH] | 315.3
C-H: C=C[C]1CCCCC1S + hydrogen atom, [H] | 355.4
S-H: C=CC1CCCCC1[S] + hydrogen atom, [H] | 368.2
C-H: C=CC1CCCC[C]1S + hydrogen atom, [H] | 389.5
C-H: C=CC1C[CH]CCC1S + hydrogen atom, [H] | 415.1
C-H: C=CC1CC[CH]CC1S + hydrogen atom, [H] | 415.1
C-H: C=CC1[CH]CCCC1S + hydrogen atom, [H] | 415.4
C-C: vinyl radical, [CH]=C + SC1[CH]CCCC1 | 416.6
C-H: C=CC1CCC[CH]C1S + hydrogen atom, [H] | 417.3
C-H: C=[C]C1CCCCC1S + hydrogen atom, [H] | 451.7
C-H: [CH]=CC1CCCCC1S + hydrogen atom, [H] | 466.0

**SC1C=CCC=C1**

C-S: sulfanyl radical, [SH] + [CH]1C=CCC=C1 | 215.0
C-H: S[C]1C=CCC=C1 + hydrogen atom, [H] | 311.3
C-H: SC1C=C[CH]C=C1 + hydrogen atom, [H] | 313.4
S-H: [S]C1C=CCC=C1 + hydrogen atom, [H] | 369.1
C-H: SC1C=[C]CC=C1 + hydrogen atom, [H] | 460.2
C-H: SC1[C]=CCC=C1 + hydrogen atom, [H] | 465.7

**CP(C)C1C=CC1**

C-P: C[P]C + [CH]1C=CC1 | 268.6
C-P: methyl radical, [CH3] + C[P]C1C=CC1 | 311.0
C-H: CP(C)[C]1C=CC1 + hydrogen atom, [H] | 364.7
C-H: CP(C)C1[CH]C=C1 + hydrogen atom, [H] | 379.4
C-H: [CH2]P(C)C1C=CC1 + hydrogen atom, [H] | 406.5
C-H: CP(C)C1C=[C]C1 + hydrogen atom, [H] | 465.6
C-H: CP(C)C1[C]=CC1 + hydrogen atom, [H] | 465.7

**C=NOC(=O)CCF**

N-O: C=[N] + [O]C(=O)CCF | 211.7
C-O: C=N[O] + O=[C]CCF | 304.1
C-C: [CH2]C(=O)ON=C + [CH2]F | 368.1
C-C: C=NO[C]=O + [CH2]CF | 383.4
C-H: C=NOC(=O)[CH]CF + hydrogen atom, [H] | 401.3
C-H: C=NOC(=O)C[CH]F + hydrogen atom, [H] | 421.9
C-H: [CH]=NOC(=O)CCF + hydrogen atom, [H] | 439.6
C-F: [CH2]CC(=O)ON=C + fluorine atom, [F] | 470.3